# Electron affinities of radicals (computed, gas phase, 298.15 K, ±0.03 eV)

radical                     anion                       electron affinity (eV)
CSC1C[C](N(C)C)C(=O)O1      CSC1C[C-](N(C)C)C(=O)O1     1.360
[CH2]C(=O)NCCCc1ccc(F)cc1   [CH2-]C(=O)NCCCc1ccc(F)cc1  1.831
C=CC1=C[N]c2cc(C3CC3)ccc21  C=Cc1c[n-]c2cc(C3CC3)ccc12  2.386
CC(=O)[N]CCCc1ccc(F)cc1     CC(=O)[N-]CCCc1ccc(F)cc1    2.947